**Computed geometry and vibrations (gas phase, Å, at the energy minimum)**

C#CC[C@H]1CN1C#C, C7H7N:

15
C#CC[C@H]1CN1C#C
C 0.029 3.275 0.376
C -0.204 2.151 0.009
C -0.450 0.780 -0.434
C 0.818 -0.033 -0.380
C 1.159 -0.791 0.841
N 0.742 -1.507 -0.382
C -0.487 -2.080 -0.375
C -1.555 -2.638 -0.413
H 0.222 4.267 0.699
H -1.212 0.316 0.193
H -0.839 0.787 -1.454
H 1.630 0.335 -0.992
H 2.190 -0.949 1.115
H 0.442 -0.767 1.651
H -2.485 -3.147 -0.454

Harmonic vibrations (cm^-1): 59, 100, 162, 205, 320, 345, 363, 479, 526, 563, 605, 631, 649, 657, 730, 840, 890, 929, 972, 1052, 1079, 1124, 1165, 1181, 1252, 1313, 1335, 1435, 1480, 1514, 2179, 2184, 3054, 3100, 3134, 3173, 3237, 3464, 3472
Zero-point energy: 72.8 kcal/mol
Entropy at 298.15 K (vibrations below 60 cm^-1 counted as 60): 372.5 J/(mol K)
Rotational constants (GHz): 4.895, 1.200, 1.039

CC(C)c1cc(C(=O)O)nc(O)n1, C8H10N2O3:

23
CC(C)c1cc(C(=O)O)nc(O)n1
C -1.223 1.908 1.509
C -1.532 0.717 0.605
C -2.417 1.136 -0.568
C -0.256 0.100 0.104
C 0.102 -1.213 0.403
C 1.303 -1.658 -0.114
C 1.789 -3.063 0.143
O 1.170 -3.851 0.802
O 2.960 -3.340 -0.428
N 2.105 -0.902 -0.866
C 1.666 0.330 -1.090
O 2.460 1.095 -1.844
N 0.536 0.871 -0.649
H -0.604 1.615 2.356
H -0.694 2.676 0.947
H -2.148 2.336 1.893
H -2.052 -0.046 1.188
H -3.351 1.557 -0.198
H -1.909 1.890 -1.167
H -2.654 0.288 -1.210
H -0.512 -1.863 1.005
H 3.239 -2.533 -0.896
H 2.021 1.949 -1.922

Harmonic vibrations (cm^-1): 28, 69, 114, 143, 162, 204, 208, 227, 260, 279, 321, 373, 426, 450, 537, 552, 571, 607, 642, 702, 726, 735, 799, 820, 861, 906, 939, 944, 981, 1008, 1026, 1117, 1135, 1145, 1192, 1215, 1232, 1280, 1338, 1350, 1396, 1400, 1415, 1444, 1472, 1494, 1498, 1505, 1510, 1525, 1616, 1654, 1839, 3041, 3042, 3056, 3119, 3121, 3126, 3130, 3234, 3622, 3800
Zero-point energy: 113.9 kcal/mol
Entropy at 298.15 K (vibrations below 60 cm^-1 counted as 60): 453.6 J/(mol K)
Rotational constants (GHz): 1.263, 0.531, 0.406

C=CO[C@H](/C=C/CO)SC, C7H12O2S:

22
C=CO[C@H](/C=C/CO)SC
C -1.376 -1.091 -3.183
C -1.068 -0.013 -2.471
O -0.281 -0.099 -1.359
C -0.137 1.098 -0.631
C 0.927 0.919 0.400
C 1.526 -0.234 0.693
C 2.573 -0.350 1.754
O 2.203 -1.272 2.772
S -1.701 1.650 0.130
C -2.051 0.197 1.133
H -1.979 -0.982 -4.070
H -1.031 -2.072 -2.895
H -1.411 0.982 -2.727
H 0.125 1.923 -1.302
H 1.185 1.823 0.940
H 1.256 -1.138 0.163
H 2.790 0.635 2.176
H 3.497 -0.747 1.334
H 1.372 -0.973 3.146
H -1.319 0.083 1.928
H -2.064 -0.692 0.507
H -3.037 0.349 1.564

Harmonic vibrations (cm^-1): 30, 40, 65, 81, 115, 125, 134, 159, 224, 236, 308, 336, 362, 418, 454, 539, 685, 693, 706, 748, 847, 856, 917, 945, 959, 982, 990, 1002, 1037, 1061, 1126, 1149, 1195, 1213, 1267, 1302, 1323, 1342, 1351, 1360, 1375, 1422, 1438, 1470, 1490, 1513, 1699, 1718, 3019, 3022, 3053, 3098, 3146, 3155, 3162, 3170, 3183, 3189, 3279, 3835
Zero-point energy: 113.1 kcal/mol
Entropy at 298.15 K (vibrations below 60 cm^-1 counted as 60): 473.8 J/(mol K)
Rotational constants (GHz): 1.465, 0.633, 0.522

C=CC[C@@H]1CC[C@@H](OC)CC1, C10H18O:

29
C=CC[C@@H]1CC[C@@H](OC)CC1
C -1.307 -1.427 -3.795
C -1.137 -0.238 -3.219
C -1.696 0.154 -1.888
C -0.619 0.523 -0.866
C 0.275 -0.667 -0.529
C 1.335 -0.304 0.507
C 0.692 0.244 1.775
O 1.649 0.682 2.724
C 2.309 -0.374 3.382
C -0.192 1.433 1.453
C -1.246 1.074 0.411
H -1.888 -2.203 -3.313
H -0.875 -1.655 -4.759
H -0.544 0.515 -3.731
H -2.359 1.016 -2.017
H -2.306 -0.663 -1.492
H 0.011 1.309 -1.300
H 0.748 -1.052 -1.433
H -0.355 -1.475 -0.139
H 2.000 0.467 0.109
H 1.947 -1.177 0.733
H 0.076 -0.547 2.230
H 2.918 -0.972 2.699
H 1.592 -1.034 3.881
H 2.960 0.072 4.129
H 0.447 2.236 1.076
H -0.655 1.793 2.372
H -1.926 0.319 0.822
H -1.855 1.950 0.179

Harmonic vibrations (cm^-1): 55, 63, 70, 103, 156, 194, 224, 245, 279, 299, 370, 412, 433, 448, 482, 495, 569, 661, 798, 804, 864, 907, 926, 933, 939, 956, 1004, 1021, 1022, 1051, 1066, 1074, 1110, 1128, 1152, 1174, 1182, 1191, 1226, 1240, 1250, 1280, 1291, 1301, 1324, 1339, 1346, 1350, 1361, 1392, 1396, 1404, 1417, 1458, 1480, 1483, 1489, 1492, 1499, 1502, 1509, 1519, 1694, 2950, 2989, 2998, 3005, 3010, 3015, 3031, 3036, 3058, 3059, 3069, 3083, 3086, 3093, 3134, 3135, 3144, 3234
Zero-point energy: 165.9 kcal/mol
Entropy at 298.15 K (vibrations below 60 cm^-1 counted as 60): 451.3 J/(mol K)
Rotational constants (GHz): 2.738, 0.493, 0.439

Cc1cc(C=O)cc(NC(=O)[C@H]2SCNC[C@@H]2NN)c1, C13H18N4O2S:

38
Cc1cc(C=O)cc(NC(=O)[C@H]2SCNC[C@@H]2NN)c1
C -4.146 -3.712 0.119
C -3.264 -2.688 0.774
C -3.419 -2.362 2.122
C -2.577 -1.433 2.720
C -2.776 -1.116 4.153
O -2.104 -0.333 4.782
C -1.559 -0.801 2.005
C -1.402 -1.120 0.662
N -0.410 -0.562 -0.161
C 0.453 0.456 0.124
O 0.496 1.040 1.189
C 1.390 0.788 -1.039
S 0.336 1.200 -2.471
C 1.701 1.584 -3.627
N 2.610 2.583 -3.152
C 3.276 2.201 -1.917
C 2.372 1.910 -0.712
N 3.220 1.469 0.396
N 4.076 2.485 0.916
C -2.255 -2.056 0.061
H -3.759 -4.718 0.286
H -5.155 -3.675 0.525
H -4.204 -3.551 -0.956
H -4.201 -2.831 2.708
H -3.608 -1.661 4.634
H -0.925 -0.080 2.493
H -0.401 -0.883 -1.116
H 1.963 -0.113 -1.281
H 2.252 0.664 -3.819
H 1.219 1.906 -4.547
H 2.129 3.466 -3.039
H 3.974 2.994 -1.657
H 3.866 1.301 -2.113
H 1.794 2.811 -0.455
H 2.615 1.212 1.163
H 4.915 2.516 0.357
H 3.630 3.398 0.865
H -2.124 -2.290 -0.990

Harmonic vibrations (cm^-1): 12, 24, 32, 52, 64, 83, 97, 108, 135, 144, 183, 204, 219, 223, 246, 269, 294, 304, 326, 337, 375, 391, 398, 441, 465, 479, 513, 526, 568, 571, 585, 611, 658, 685, 695, 723, 767, 805, 822, 867, 869, 885, 900, 926, 935, 941, 966, 996, 1011, 1016, 1020, 1020, 1051, 1065, 1068, 1121, 1135, 1159, 1171, 1184, 1195, 1202, 1210, 1241, 1277, 1287, 1302, 1308, 1323, 1338, 1358, 1364, 1386, 1398, 1416, 1422, 1450, 1470, 1493, 1495, 1497, 1507, 1512, 1549, 1589, 1647, 1660, 1676, 1751, 1762, 2924, 2956, 3028, 3036, 3042, 3058, 3108, 3110, 3130, 3131, 3154, 3166, 3255, 3427, 3529, 3548, 3580, 3589
Zero-point energy: 195.3 kcal/mol
Entropy at 298.15 K (vibrations below 60 cm^-1 counted as 60): 610.9 J/(mol K)
Rotational constants (GHz): 0.542, 0.152, 0.123